**Computed heats of reaction (gas phase, 298.15 K, from a machine-learned potential, ±0.6 kcal/mol)**

reaction	type	ΔH (kcal/mol)
NCCC(O)CS ⇌ NCC=CCS + O	loss of water	14.1
NCCC(O)C[N+](=O)[O-] + C ⇌ CCC(O)C[N+](=O)[O-] + CN	exchange of groups with methane	6.7
O=C(CC(O)CC1CC1)OO ⇌ O=C(CC=CC1CC1)OO + O	loss of water	12.3
O=C(CC(O)CCl)OO + ClCl ⇌ O=C(CC(O)C(Cl)Cl)OO + Cl	chlorination of a saturated carbon	-25.5